Vibrations, computed (gas phase, harmonic)

**C=CCC/C=N\O, C5H9NO**

Frequencies (harmonic, cm-1): 59, 71, 105, 185, 298, 347, 410, 433, 571, 646, 684, 797, 875, 918, 936, 946, 993, 1019, 1029, 1052, 1166, 1243, 1282, 1316, 1327, 1336, 1374, 1387, 1459, 1488, 1501, 1694, 1707, 3041, 3062, 3086, 3116, 3139, 3147, 3179, 3235, 3848
Zero-point energy: 85.1 kcal/mol
Entropy at 298.15 K (vibrations below 60 cm^-1 counted as 60): 371.5 J/(mol K)
Rotational constants (GHz): 7.593, 1.165, 1.077

**Nc1ccc([C@](N)(O)Cc2cccs2)cc1, C12H14N2OS**

Frequencies (harmonic, cm-1): 24, 42, 44, 102, 109, 176, 202, 262, 267, 279, 301, 337, 344, 379, 387, 398, 420, 480, 485, 516, 534, 574, 587, 631, 638, 650, 694, 706, 733, 752, 764, 830, 834, 851, 854, 870, 884, 900, 921, 959, 973, 978, 1033, 1060, 1076, 1095, 1102, 1114, 1146, 1154, 1196, 1205, 1228, 1287, 1304, 1306, 1328, 1354, 1368, 1390, 1397, 1464, 1473, 1480, 1557, 1577, 1633, 1656, 1663, 1675, 3049, 3113, 3169, 3172, 3194, 3206, 3207, 3224, 3256, 3495, 3565, 3583, 3667, 3768
Zero-point energy: 152.5 kcal/mol
Entropy at 298.15 K (vibrations below 60 cm^-1 counted as 60): 505.2 J/(mol K)
Rotational constants (GHz): 0.746, 0.350, 0.276